## Computed bonds broken and formed (isolated molecules, 298.15 K, bond dissociation enthalpies in kJ/mol, machine-learned potential, ±2 kJ/mol)

COCC(=O)c1cccc(O)c1 + ClCl (chlorine) → Cl (hydrogen chloride) + COCC(=O)c1cccc(O)c1Cl; broken H-C in COCC(=O)c1cccc(O)c1 473.2, Cl-Cl in ClCl (chlorine) 242.0; formed H-Cl in Cl (hydrogen chloride) 431.1, C-Cl in COCC(=O)c1cccc(O)c1Cl 395.6; ΔH 715.2 - 826.7 = -111.5 kJ/mol

COCC(=O)c1cccc(OC)c1 + C (methane) → COC (dimethyl ether) + COc1cccc(C(C)=O)c1; broken O-C in COCC(=O)c1cccc(OC)c1 323.7, C-H in C (methane) 438.0; formed O-C in COC (dimethyl ether) 349.5, C-H in COc1cccc(C(C)=O)c1 404.4; ΔH 761.7 - 753.9 = 7.8 kJ/mol

COCC(=O)c1cccc(S(C)(=O)=O)c1 + ClCl (chlorine) → COCC(=O)c1cccc(S(=O)(=O)CCl)c1 + Cl (hydrogen chloride); broken C-H in COCC(=O)c1cccc(S(C)(=O)=O)c1 436.8, Cl-Cl in ClCl (chlorine) 242.0; formed C-Cl in COCC(=O)c1cccc(S(=O)(=O)CCl)c1 345.2, H-Cl in Cl (hydrogen chloride) 431.1; ΔH 678.8 - 776.3 = -97.5 kJ/mol

COCC(=O)c1ccccc1 + ClCl (chlorine) → Clc1ccccc1 (chlorobenzene) + COCC(=O)Cl; broken C-C in COCC(=O)c1ccccc1 405.7, Cl-Cl in ClCl (chlorine) 242.0; formed C-Cl in Clc1ccccc1 (chlorobenzene) 405.4, C-Cl in COCC(=O)Cl 351.4; ΔH 647.7 - 756.8 = -109.1 kJ/mol

COc1cccc(C(=O)CC(C)=O)c1 + F (hydrogen fluoride) → CC(=O)CF + COc1cccc(C=O)c1; broken C-C in COc1cccc(C(=O)CC(C)=O)c1 327.2, F-H in F (hydrogen fluoride) 570.3; formed C-F in CC(=O)CF 438.0, C-H in COc1cccc(C=O)c1 381.8; ΔH 897.5 - 819.8 = 77.7 kJ/mol